**Computed bonds broken and formed (gas phase, 298.15 K, bond dissociation enthalpies in kJ/mol, from a machine-learned potential, ±2 kJ/mol)**

CC(C)COC(=O)CC1CC1 + F -> O=C(CC1CC1)OCF + CCC
Broken: C-C in CC(C)COC(=O)CC1CC1 369, F-H in F 570
Formed: C-F in O=C(CC1CC1)OCF 482, C-H in CCC 412
ΔH = 939 - 894 = 45 kJ/mol

O=[N+]([O-])COc1cccc(F)c1 + N -> N[N+](=O)[O-] + COc1cccc(F)c1
Broken: N-C in O=[N+]([O-])COc1cccc(F)c1 240, N-H in N 449
Formed: N-N in N[N+](=O)[O-] 215, C-H in COc1cccc(F)c1 410
ΔH = 689 - 625 = 64 kJ/mol